**Isomers (calculated, isolated molecules, 298.15 K)**

**C10H12N6O4 (±0.9 kcal/mol)**

| isomer | relative enthalpy (kcal/mol) |
| --- | --- |
| CNc1nnc2c(c1/C(=C\C=N\O)[N+](=O)[O-])[C@H](NO)C2 | 118.5 |
| N#CN1C[C@H](CC(=O)c2nnon2)C[C@H](O)[C@@H]1/C=N/O | 42.7 |
| OCn1nnc([C@H](O)[C@@H]2Cc3conc3[C@H]2/C=N/O)n1 | 30.8 |
| COc1ccnc(N(C)C(=O)Nc2nnon2)c1OC | 0.0 |

**C12H28N4O2S (±0.3 kcal/mol)**

| isomer | relative enthalpy (kcal/mol) |
| --- | --- |
| CN(C)[C@H]1CCC[C@](C(C)(C)C)(S(N)(=O)=O)[C@H]1NN | 4.0 |
| CN(C)[C@H]1CCC[C@@](C(C)(C)C)(S(N)(=O)=O)[C@@H]1NN | 2.2 |
| CN(C)[C@H]1CCC[C@@](C(C)(C)C)(S(N)(=O)=O)[C@H]1NN | 1.9 |
| CN(C)[C@H]1CCC[C@](C(C)(C)C)(S(N)(=O)=O)[C@@H]1NN | 0.0 |

**C17H32ClN2O2PS (±0.3 kcal/mol)**

| isomer | relative enthalpy (kcal/mol) |
| --- | --- |
| CP(C)N1CC[C@H]2CCC[C@H]3[C@H](S(C)(=O)=O)CCC[C@@H](NCCl)[C@@]231 | 11.6 |
| CP(C)N1CC[C@H]2CCC[C@H]3[C@H](S(C)(=O)=O)CCC[C@H](NCCl)[C@@]231 | 10.4 |
| CP(C)N1CC[C@H]2CCC[C@H]3[C@H](S(C)(=O)=O)CCC[C@@H](NCCl)[C@]231 | 4.7 |
| CP(C)N1CC[C@H]2CCC[C@H]3[C@H](S(C)(=O)=O)CCC[C@H](NCCl)[C@]231 | 0.0 |

**C5H7ClO3S (±0.5 kcal/mol)**

| isomer | relative enthalpy (kcal/mol) |
| --- | --- |
| C[S@](=O)C(=O)CCC(=O)Cl | 23.8 |
| O=C(CS)OC(=O)CCCl | 0.0 |

**C17H33NOS (±0.3 kcal/mol)**

| isomer | relative enthalpy (kcal/mol) |
| --- | --- |
| CS[C@]1(C[C@H]2CCC[C@@H](C(C)(C)C)O2)CCCCNC1 | 3.4 |
| CS[C@]1(C[C@@H]2CCC[C@@H](C(C)(C)C)O2)CCCCNC1 | 3.3 |
| CS[C@]1(C[C@H]2CCC[C@H](C(C)(C)C)O2)CCCCNC1 | 2.1 |
| CS[C@]1(C[C@@H]2CCC[C@H](C(C)(C)C)O2)CCCCNC1 | 0.0 |

**C8H15NO2 (±0.2 kcal/mol)**

| isomer | relative enthalpy (kcal/mol) |
| --- | --- |
| CO[C@H]1CCC[C@@H]1NC(C)=O | 0.8 |
| CO[C@H]1CCC[C@H]1NC(C)=O | 0.0 |

**C3H9N2OP (±0.3 kcal/mol)**

| isomer | relative enthalpy (kcal/mol) |
| --- | --- |
| NC[P@H]CC(N)=O | 25.2 |
| CP(C)NC(N)=O | 0.0 |

**C9H9Cl (±0.2 kcal/mol)**

| isomer | relative enthalpy (kcal/mol) |
| --- | --- |
| Cc1cccc(/C=C\Cl)c1 | 1.0 |
| Cc1cccc(/C=C/Cl)c1 | 0.0 |